Isomers, computed (gas phase, 298.15 K)

**C5H7FO2 (±0.8 kJ/mol)**

isomer: relative enthalpy (kJ/mol)
- O=C(/C=C\O)CCF: 0
- O=C(/C=C/O)CCF: 33

**C9H8N6O (±3 kJ/mol)**

- Nc1ccnc(C(=O)Nc2ccncn2)n1: 0
- c1ncc(O[C@@H]2CNc3ncnnc32)cn1: 263
- O/N=C\[C@@H](c1cnnnc1)c1cccnn1: 551

**C4H10BNO3 (±0.8 kJ/mol)**

- CO/C(C)=N/CB(O)O: 0
- CO/C(C)=N\CB(O)O: 18

**C6H7F6NO2 (±3 kJ/mol)**

- CN(CC(F)(F)F)C(=O)COC(F)(F)F: 0
- CO/C(COC(F)(F)F)=N/CC(F)(F)F: 66
- CN(/C=C/OC(F)(F)F)COC(F)(F)F: 98

**C8H13NO3 (±0.9 kJ/mol)**

- C=C([C@@H]1CC[C@@H](C)CO1)[N+](=O)[O-]: 0
- C=C([C@@H]1CC[C@H](C)CO1)[N+](=O)[O-]: 5

**C13H26N2OSi (±1.1 kJ/mol)**

- C=C[C@@H]1CC[C@@](N)([Si](C)(C)C)CC[C@H]1C(N)=O: 0
- C=C[C@@H]1CC[C@](N)([Si](C)(C)C)CC[C@H]1C(N)=O: 2
- C=C[C@@H]1CC[C@](N)([Si](C)(C)C)CC[C@@H]1C(N)=O: 6
- C=C[C@@H]1CC[C@@](N)([Si](C)(C)C)CC[C@@H]1C(N)=O: 8

**C11H17N (±2 kJ/mol)**

- CC(C)(C)c1ccc(CN)cc1: 0
- CCNc1cccc(C(C)C)c1: 3
- CCc1ncccc1C(C)(C)C: 11
- CC(C)c1cccc(N(C)C)c1: 39
- CC(C)c1ccc(N(C)C)cc1: 40
- C=CCc1ccc(C(C)(C)C)[nH]1: 58
- CC(C)(C)c1ccc(C2CC2)[nH]1: 85
- CC(C)c1ccc(C2CCC2)[nH]1: 86

**C8H12F3NO4S (±3 kJ/mol)**

- CCOC(=O)[C@@H]1C[C@@](OC)(OC(F)(F)F)SN1: 0
- CO[C@@H]1CCS[C@@H](C(=O)O)[C@H]1NOC(F)(F)F: 57